Conformers (computed, gas phase, atoms numbered as in the SMILES, hydrogens last, machine-learned potential, ±0.1 kcal/mol)

**C=C/C=C\S[C@H](C=C)OC(F)(F)F**

conformer,shape,ΔE (kcal/mol)
1,C1-C2-C3-C4 -177°; C3-C4-S5-C6 -157°; C4-S5-C6-C7 55°; S5-C6-C7-C8 -126°; S5-C6-O9-C10 -98°,0.00
2,C1-C2-C3-C4 176°; C3-C4-S5-C6 147°; C4-S5-C6-C7 -168°; S5-C6-C7-C8 -112°; S5-C6-O9-C10 -137°,0.33
3,C1-C2-C3-C4 176°; C3-C4-S5-C6 151°; C4-S5-C6-C7 -176°; S5-C6-C7-C8 116°; S5-C6-O9-C10 -142°,0.67
4,C1-C2-C3-C4 -176°; C3-C4-S5-C6 -157°; C4-S5-C6-C7 61°; S5-C6-C7-C8 14°; S5-C6-O9-C10 -97°,0.90
5,C1-C2-C3-C4 -177°; C3-C4-S5-C6 -146°; C4-S5-C6-C7 61°; S5-C6-C7-C8 116°; S5-C6-O9-C10 -101°,1.05

**C=C/C=C/S[C@H](C=C)c1ccco1**

conformer,shape,ΔE (kcal/mol)
1,C1-C2-C3-C4 -180°; C3-C4-S5-C6 155°; C4-S5-C6-C7 59°; S5-C6-C7-C8 -115°; S5-C6-C9-C10 16°,0.00
2,C1-C2-C3-C4 179°; C3-C4-S5-C6 -146°; C4-S5-C6-C7 -65°; S5-C6-C7-C8 111°; S5-C6-C9-C10 -111°,0.35
3,C1-C2-C3-C4 -179°; C3-C4-S5-C6 178°; C4-S5-C6-C7 57°; S5-C6-C7-C8 -128°; S5-C6-C9-C10 -117°,0.76
4,C1-C2-C3-C4 180°; C3-C4-S5-C6 -141°; C4-S5-C6-C7 64°; S5-C6-C7-C8 -142°; S5-C6-C9-C10 88°,1.37
5,C1-C2-C3-C4 179°; C3-C4-S5-C6 -150°; C4-S5-C6-C7 61°; S5-C6-C7-C8 113°; S5-C6-C9-C10 -99°,1.43

**C=C/C=C\S[C@H](C=C)c1ccco1**

conformer,shape,ΔE (kcal/mol)
1,C1-C2-C3-C4 177°; C3-C4-S5-C6 155°; C4-S5-C6-C7 59°; S5-C6-C7-C8 -116°; S5-C6-C9-C10 15°,0.00
2,C1-C2-C3-C4 -176°; C3-C4-S5-C6 -156°; C4-S5-C6-C7 70°; S5-C6-C7-C8 -1°; S5-C6-C9-C10 107°,0.38
3,C1-C2-C3-C4 -176°; C3-C4-S5-C6 -152°; C4-S5-C6-C7 -65°; S5-C6-C7-C8 112°; S5-C6-C9-C10 -112°,0.40
4,C1-C2-C3-C4 -176°; C3-C4-S5-C6 -149°; C4-S5-C6-C7 -64°; S5-C6-C7-C8 113°; S5-C6-C9-C10 -107°,0.41
5,C1-C2-C3-C4 180°; C3-C4-S5-C6 179°; C4-S5-C6-C7 56°; S5-C6-C7-C8 -130°; S5-C6-C9-C10 -116°,0.79

**C=C/C=C/S[C@H](N)C=C**

conformer,shape,ΔE (kcal/mol)
1,C1-C2-C3-C4 -179°; C3-C4-S5-C6 140°; C4-S5-C6-N7 -65°; S5-C6-N7-H16 -57°; S5-C6-C8-C9 132°,0.00
2,C1-C2-C3-C4 -179°; C3-C4-S5-C6 -180°; C4-S5-C6-N7 62°; S5-C6-N7-H16 173°; S5-C6-C8-C9 115°,0.77
3,C1-C2-C3-C4 180°; C3-C4-S5-C6 -140°; C4-S5-C6-N7 -64°; S5-C6-N7-H16 -52°; S5-C6-C8-C9 131°,1.11
4,C1-C2-C3-C4 -179°; C3-C4-S5-C6 152°; C4-S5-C6-N7 58°; S5-C6-N7-H16 179°; S5-C6-C8-C9 -118°,1.19
5,C1-C2-C3-C4 179°; C3-C4-S5-C6 -154°; C4-S5-C6-N7 -63°; S5-C6-N7-H16 -62°; S5-C6-C8-C9 119°,1.22